Bond strengths (calculated, gas phase, 298.15 K, ±0.02 eV)

CC(=O)Oc1nc2ccc(C(=O)O)cc2[nH]1

bond: radicals formed; bond dissociation enthalpy (eV)
C-O: C[C]=O (acetyl radical) + [O]c1nc2ccc(C(=O)O)cc2[nH]1; 2.979
C-C: [CH3] (methyl radical) + O=[C]Oc1nc2ccc(C(=O)O)cc2[nH]1; 4.180
C-H: [CH2]C(=O)Oc1nc2ccc(C(=O)O)cc2[nH]1 + [H] (hydrogen atom); 4.261
N-H: CC(=O)OC1=Nc2ccc(C(=O)O)cc2[N]1 + [H] (hydrogen atom); 4.381
C-O: CC([O])=O + O=C(O)c1ccc2n[c][nH]c2c1; 4.626
C-C: CC(=O)Oc1nc2cc[c]cc2[nH]1 + O=[C]O; 4.699
O-H: CC(=O)Oc1nc2ccc(C([O])=O)cc2[nH]1 + [H] (hydrogen atom); 4.734
C-O: CC(=O)Oc1nc2ccc([C]=O)cc2[nH]1 + [OH] (hydroxyl radical); 4.741
C-H: CC(=O)Oc1nc2c[c]c(C(=O)O)cc2[nH]1 + [H] (hydrogen atom); 4.950
C-H: CC(=O)Oc1nc2ccc(C(=O)O)[c]c2[nH]1 + [H] (hydrogen atom); 4.986
C-H: CC(=O)Oc1nc2[c]cc(C(=O)O)cc2[nH]1 + [H] (hydrogen atom); 4.987

CC(=O)CC#CCCO

C-C: C[C]=O (acetyl radical) + [CH2]C#CCCO; 3.153
C-C: [CH2]C#CCC(C)=O + [CH2]O; 3.371
C-H: CC(=O)[CH]C#CCCO + [H] (hydrogen atom); 3.618
C-C: [CH3] (methyl radical) + O=[C]CC#CCCO; 3.731
C-H: CC(=O)CC#C[CH]CO + [H] (hydrogen atom); 3.938
C-H: CC(=O)CC#CC[CH]O + [H] (hydrogen atom); 4.132
C-H: [CH2]C(=O)CC#CCCO + [H] (hydrogen atom); 4.178
C-O: [CH2]CC#CCC(C)=O + [OH] (hydroxyl radical); 4.221
O-H: CC(=O)CC#CCC[O] + [H] (hydrogen atom); 4.653
C-C: [CH2]C(C)=O + [C]#CCCO; 5.159
C-C: [C]#CCC(C)=O + [CH2]CO; 5.536

COC(=O)CNC(=O)NCc1ccccc1

C-N: COC(=O)CNC([NH])=O + [CH2]c1ccccc1 (benzyl radical); 3.432
C-H: COC(=O)[CH]NC(=O)NCc1ccccc1 + [H] (hydrogen atom); 3.608
C-H: COC(=O)CNC(=O)N[CH]c1ccccc1 + [H] (hydrogen atom); 3.745
C-N: [CH2]C(=O)OC + [NH]C(=O)NCc1ccccc1; 3.783
C-C: CO[C]=O + [CH2]NC(=O)NCc1ccccc1; 3.826
C-O: [CH3] (methyl radical) + [O]C(=O)CNC(=O)NCc1ccccc1; 3.859
C-N: COC(=O)C[NH] + O=[C]NCc1ccccc1; 4.111
C-N: COC(=O)CN[C]=O + [NH]Cc1ccccc1; 4.135
C-C: [CH2]NC(=O)NCC(=O)OC + [c]1ccccc1 (phenyl radical); 4.188
C-H: [CH2]OC(=O)CNC(=O)NCc1ccccc1 + [H] (hydrogen atom); 4.332
C-O: C[O] (methoxy radical) + O=[C]CNC(=O)NCc1ccccc1; 4.387
N-H: COC(=O)CNC(=O)[N]Cc1ccccc1 + [H] (hydrogen atom); 4.454
N-H: COC(=O)C[N]C(=O)NCc1ccccc1 + [H] (hydrogen atom); 4.482
C-H: COC(=O)CNC(=O)NCc1[c]cccc1 + [H] (hydrogen atom); 4.870
C-H: COC(=O)CNC(=O)NCc1c[c]ccc1 + [H] (hydrogen atom); 4.876
C-H: COC(=O)CNC(=O)NCc1cc[c]cc1 + [H] (hydrogen atom); 4.888

CC1CC(F)CO1

C-C: [CH3] (methyl radical) + FC1C[CH]OC1; 3.786
C-H: CC1CC(F)[CH]O1 + [H] (hydrogen atom); 3.997
C-H: C[C]1CC(F)CO1 + [H] (hydrogen atom); 4.068
C-H: CC1[CH]C(F)CO1 + [H] (hydrogen atom); 4.337
C-H: CC1C[C](F)CO1 + [H] (hydrogen atom); 4.371
C-H: [CH2]C1CC(F)CO1 + [H] (hydrogen atom); 4.454
C-F: CC1C[CH]CO1 + [F] (fluorine atom); 4.903

CCC=C(O)CC=O

C-C: [CH2]C(O)=CCC + [CH]=O (formyl radical); 3.063
C-C: [CH3] (methyl radical) + [CH2]C=C(O)CC=O; 3.187
C-H: CCC=C(O)[CH]C=O + [H] (hydrogen atom); 3.210
O-H: CCC=C([O])CC=O + [H] (hydrogen atom); 3.568
C-H: C[CH]C=C(O)CC=O + [H] (hydrogen atom); 3.655
C-H: CCC=C(O)C[C]=O + [H] (hydrogen atom); 3.896
C-C: CCC=[C]O + [CH2]C=O; 4.132
C-H: [CH2]CC=C(O)CC=O + [H] (hydrogen atom); 4.402
C-C: [CH2]C (ethyl radical) + [CH]=C(O)CC=O; 4.462
C-O: CCC=[C]CC=O + [OH] (hydroxyl radical); 4.778
C-H: CC[C]=C(O)CC=O + [H] (hydrogen atom); 4.825

CC(=O)Oc1cccc(C(=O)NCS(C)(=O)=O)c1

C-S: [CH2]NC(=O)c1cccc(OC(C)=O)c1 + C[S](=O)=O; 2.840
C-S: CC(=O)Oc1cccc(C(=O)NC[S](=O)=O)c1 + [CH3] (methyl radical); 3.120
C-O: C[C]=O (acetyl radical) + CS(=O)(=O)CNC(=O)c1cccc([O])c1; 3.366
C-H: CC(=O)Oc1cccc(C(=O)N[CH]S(C)(=O)=O)c1 + [H] (hydrogen atom); 4.039
C-C: [CH3] (methyl radical) + CS(=O)(=O)CNC(=O)c1cccc(O[C]=O)c1; 4.078
C-N: CC(=O)Oc1cccc([C]=O)c1 + CS(=O)(=O)C[NH]; 4.264
C-N: CC(=O)Oc1cccc(C([NH])=O)c1 + [CH2]S(C)(=O)=O; 4.269
C-H: [CH2]C(=O)Oc1cccc(C(=O)NCS(C)(=O)=O)c1 + [H] (hydrogen atom); 4.271
C-O: CC([O])=O + CS(=O)(=O)CNC(=O)c1c[c]ccc1; 4.348
C-C: CC(=O)Oc1c[c]ccc1 + CS(=O)(=O)CN[C]=O; 4.491
C-H: [CH2]S(=O)(=O)CNC(=O)c1cccc(OC(C)=O)c1 + [H] (hydrogen atom); 4.530
N-H: CC(=O)Oc1cccc(C(=O)[N]CS(C)(=O)=O)c1 + [H] (hydrogen atom); 4.733
C-H: CC(=O)Oc1[c]c(C(=O)NCS(C)(=O)=O)ccc1 + [H] (hydrogen atom); 4.800
C-H: CC(=O)Oc1cc[c]c(C(=O)NCS(C)(=O)=O)c1 + [H] (hydrogen atom); 4.856
C-H: CC(=O)Oc1c[c]cc(C(=O)NCS(C)(=O)=O)c1 + [H] (hydrogen atom); 4.915
C-H: CC(=O)Oc1[c]ccc(C(=O)NCS(C)(=O)=O)c1 + [H] (hydrogen atom); 4.988